# Tautomers (computed, gas phase, 298.15 K, ±0.5 kcal/mol)

| tautomer A | tautomer B | ΔH (A to B) (kcal/mol) | ΔG (A to B) (kcal/mol) |
| --- | --- | --- | --- |
| ONc1ncccn1 | ON=c1nccc[nH]1 | 7.8 | 7.7 |
| N#Cc1ccncc1S | N#CC1C=CN=CC1=S | 34.1 | 33.9 |
| CC(=O)OOC(=O)CP(C)C | CC(=O)OOC(O)=CP(C)C | 22.9 | 22.2 |
| CC(=O)OOC(=O)CP(C)C | C=C(O)OOC(O)=CP(C)C | 44.5 | 44.3 |
| CC(=O)OOC(=O)CP(C)C | C=C(O)OOC(=O)CP(C)C | 25.3 | 25.9 |
| O=C(CCO)NC[N+](=O)[O-] | [O-][N+](O)=CNC(O)=CCO | 33.7 | 33.3 |
| O=C(CCO)NC[N+](=O)[O-] | O=C(CCO)NC=[N+]([O-])O | 10.4 | 10.3 |
| O=C(CCO)NC[N+](=O)[O-] | O=[N+]([O-])CN=C(O)CCO | 14.0 | 14.6 |
| O=C(CCO)NC[N+](=O)[O-] | O=[N+]([O-])CNC(O)=CCO | 23.2 | 23.2 |
| O=CCCc1ccco1 | OC=CCc1ccco1 | 9.6 | 9.7 |
| C#Cc1ccc2nc(OC(C)=O)[nH]c2c1 | C#Cc1ccc2[nH]c(OC(=C)O)nc2c1 | 21.8 | 22.4 |
| C#Cc1ccc2nc(OC(C)=O)[nH]c2c1 | C#Cc1ccc2nc(OC(=C)O)[nH]c2c1 | 21.7 | 22.4 |
| C#Cc1ccc2nc(OC(C)=O)[nH]c2c1 | C#Cc1ccc2[nH]c(OC(C)=O)nc2c1 | 0.2 | 0.2 |
| CC(=O)C(c1ccccc1)P(C)C | C=C(O)C(c1ccccc1)P(C)C | 12.6 | 12.6 |
| CC(=O)C(c1ccccc1)P(C)C | CC(O)=C(c1ccccc1)P(C)C | 4.5 | 4.6 |
| CCC(NC(=O)c1ccccc1)S(C)(=O)=O | CCC(N=C(O)c1ccccc1)S(C)(=O)=O | 12.0 | 12.8 |